**Calculated enthalpies of isomers of C9H16O2 (isolated molecules, 298.15 K, ±0.5 kcal/mol)**

isomer,enthalpy above the lowest of these (kcal/mol)
C=C(C)C[C@H](C(=O)O)C(C)C,0.0
COCCC(=O)/C=C/C(C)C,30.9